Geometry and vibrations of CO[C@@H]1O[C@@H]1S(C)(=O)=O, C4H8O4S, computed (isolated molecules, Å, at the energy minimum)

17
CO[C@@H]1O[C@@H]1S(C)(=O)=O
C 1.2109 2.0835 0.6838
O 1.0182 0.6831 0.4990
C 0.9810 0.3486 -0.8178
O -0.2593 0.5306 -1.5134
C 0.2012 -0.7939 -1.2576
S -0.7930 -1.8373 -0.1999
C -1.5771 -0.7650 0.9545
O 0.1124 -2.7105 0.4830
O -1.8075 -2.3779 -1.0542
H 1.3237 2.2444 1.7500
H 0.3504 2.6392 0.3118
H 2.1129 2.4162 0.1673
H 1.8451 0.6656 -1.3950
H 0.5018 -1.3789 -2.1216
H -2.0810 0.0262 0.4075
H -0.8390 -0.3724 1.6429
H -2.3007 -1.4016 1.4595

Harmonic vibrations (cm^-1): 37, 85, 126, 164, 188, 208, 240, 301, 325, 387, 441, 516, 561, 603, 684, 810, 822, 931, 979, 986, 1018, 1106, 1131, 1171, 1176, 1188, 1250, 1299, 1347, 1369, 1382, 1448, 1459, 1470, 1502, 1508, 1518, 3031, 3070, 3105, 3123, 3141, 3168, 3172, 3206
Zero-point energy: 81.1 kcal/mol
Entropy at 298.15 K (vibrations below 60 cm^-1 counted as 60): 409.2 J/(mol K)
Rotational constants (GHz): 2.752, 0.988, 0.916